Vibrations (computed, gas phase, harmonic):

OC[C@H]1CC[C@H](C(F)F)[C@@H]2CNCN[C@H]12, C10H18F2N2O

Harmonic vibrations (cm^-1): 59, 77, 105, 130, 151, 182, 202, 247, 262, 269, 321, 344, 375, 410, 434, 451, 474, 499, 540, 563, 588, 641, 676, 694, 777, 853, 855, 882, 901, 916, 956, 968, 1005, 1011, 1046, 1064, 1074, 1090, 1095, 1106, 1117, 1136, 1148, 1155, 1171, 1186, 1204, 1210, 1231, 1247, 1257, 1294, 1303, 1312, 1320, 1336, 1344, 1358, 1372, 1387, 1390, 1396, 1401, 1406, 1417, 1433, 1450, 1477, 1490, 1494, 1503, 1506, 1511, 1518, 1523, 2955, 2965, 2993, 3010, 3011, 3021, 3033, 3040, 3049, 3071, 3079, 3080, 3091, 3096, 3101, 3507, 3528, 3639
Zero-point energy: 763 kJ/mol
Entropy at 298.15 K (vibrations below 60 cm^-1 counted as 60): 476.5 J/(mol K)
Rotational constants (GHz): 0.974, 0.417, 0.321

OC[C@H]1CC[C@H](C(F)F)[C@@H]2CNCN[C@@H]12, C10H18F2N2O

Harmonic vibrations (cm^-1): 53, 71, 98, 134, 142, 159, 201, 231, 295, 303, 319, 348, 360, 378, 402, 412, 445, 480, 536, 546, 564, 617, 634, 694, 783, 813, 855, 879, 888, 921, 935, 959, 981, 986, 1037, 1042, 1072, 1084, 1090, 1100, 1105, 1108, 1136, 1146, 1151, 1167, 1186, 1215, 1224, 1247, 1260, 1294, 1308, 1321, 1329, 1341, 1354, 1373, 1376, 1381, 1387, 1391, 1397, 1403, 1405, 1415, 1439, 1454, 1481, 1492, 1496, 1501, 1510, 1520, 1525, 2972, 3002, 3008, 3012, 3034, 3035, 3038, 3045, 3054, 3078, 3094, 3100, 3104, 3113, 3113, 3500, 3513, 3829
Zero-point energy: 762 kJ/mol
Entropy at 298.15 K (vibrations below 60 cm^-1 counted as 60): 481.0 J/(mol K)
Rotational constants (GHz): 0.799, 0.509, 0.347

OC[C@H]1CC[C@H](CC2CCCC2)C1, C12H22O

Harmonic vibrations (cm^-1): 18, 34, 60, 70, 74, 140, 179, 194, 245, 254, 290, 296, 350, 413, 441, 541, 569, 587, 626, 655, 769, 789, 831, 840, 856, 888, 904, 910, 936, 950, 963, 973, 991, 994, 1008, 1029, 1052, 1068, 1090, 1104, 1123, 1132, 1156, 1164, 1180, 1211, 1215, 1229, 1237, 1253, 1266, 1273, 1284, 1296, 1303, 1306, 1326, 1328, 1336, 1339, 1344, 1346, 1363, 1370, 1390, 1396, 1417, 1449, 1484, 1487, 1490, 1494, 1498, 1501, 1509, 1523, 1525, 2994, 2996, 3002, 3015, 3018, 3021, 3028, 3031, 3036, 3046, 3046, 3051, 3054, 3062, 3084, 3087, 3089, 3094, 3098, 3104, 3113, 3861
Zero-point energy: 852 kJ/mol
Entropy at 298.15 K (vibrations below 60 cm^-1 counted as 60): 490.6 J/(mol K)
Rotational constants (GHz): 1.526, 0.379, 0.337

OC[C@H]1CC[C@H](Cl)[C@H](Cl)[C@H]1/C=N/c1ncnc2nnsc12, C12H13Cl2N5OS

Harmonic vibrations (cm^-1): 20, 37, 41, 72, 82, 107, 133, 162, 166, 179, 183, 208, 232, 254, 268, 323, 329, 350, 370, 384, 435, 482, 503, 514, 520, 548, 555, 568, 584, 605, 620, 638, 695, 724, 765, 805, 812, 825, 856, 882, 889, 916, 947, 974, 983, 988, 1002, 1040, 1064, 1078, 1084, 1104, 1105, 1115, 1153, 1204, 1214, 1239, 1244, 1254, 1263, 1273, 1289, 1307, 1324, 1341, 1342, 1347, 1364, 1377, 1384, 1396, 1409, 1415, 1422, 1425, 1483, 1487, 1497, 1510, 1566, 1598, 1704, 3022, 3030, 3050, 3056, 3061, 3072, 3077, 3089, 3100, 3105, 3116, 3207, 3688
Zero-point energy: 668 kJ/mol
Entropy at 298.15 K (vibrations below 60 cm^-1 counted as 60): 581.8 J/(mol K)
Rotational constants (GHz): 0.472, 0.143, 0.114